Calculated positions (Å) and forces (meV/Å, ±9), a distorted molecule. Atoms in the order of the SMILES, hydrogens last

# O=C(/C=C\CO)Cc1ccc(Cl)cc1

Energy above the relaxed shape: 2003 meV

{"atoms": ["O", "C", "C", "C", "C", "O", "C", "C", "C", "C", "C", "Cl", "C", "C", "H", "H", "H", "H", "H", "H", "H", "H", "H", "H", "H"],
 "positions": [[1.129, 0.812, -1.865], [0.092, 0.178, -1.447], [0.034, -1.193, -1.338], [0.693, -2.119, -1.994], [1.723, -1.697, -3.004], [2.966, -1.098, -2.434], [-1.044, 1.015, -0.869], [-0.894, 1.001, 0.788], [0.175, 1.506, 1.356], [0.291, 1.531, 2.721], [-0.683, 0.923, 3.53], [-0.458, 0.892, 5.209], [-1.814, 0.313, 2.908], [-1.848, 0.324, 1.546], [-0.708, -1.652, -0.598], [0.585, -3.131, -1.872], [2.176, -2.717, -3.502], [1.352, -1.046, -3.712], [2.706, -0.293, -2.137], [-0.931, 2.117, -1.15], [-1.974, 0.569, -1.041], [0.977, 2.086, 0.802], [1.13, 1.933, 3.185], [-2.587, -0.142, 3.584], [-2.807, -0.09, 1.106]],
 "forces": [[-2704.0, -1681.0, 771.0], [2684.0, 5720.0, -448.0], [-2930.0, -3988.0, 2727.0], [2306.0, 2324.0, -1832.0], [4135.0, -3802.0, 692.0], [-417.0, -4775.0, -1845.0], [2065.0, 1497.0, 2697.0], [-2736.0, -2195.0, -4659.0], [3783.0, 3042.0, 256.0], [-1446.0, -1315.0, 1346.0], [-227.0, -107.0, -1859.0], [-92.0, -15.0, 766.0], [827.0, 147.0, 2611.0], [-2533.0, -302.0, -998.0], [765.0, 1188.0, -905.0], [-571.0, -2105.0, 628.0], [-1302.0, 2669.0, 842.0], [-888.0, 1253.0, -1645.0], [-1325.0, 3932.0, 1428.0], [-345.0, -1776.0, -20.0], [-1489.0, -276.0, -593.0], [-1123.0, -1059.0, 334.0], [1286.0, 744.0, 681.0], [795.0, 427.0, -1081.0], [1484.0, 452.0, 105.0]]}